Bond strengths of c1ccc(CC2NC2C2CCC2)cc1 (calculated, gas phase, 298.15 K, from a machine-learned potential, ±2 kJ/mol)

{"bond": "C-C", "radicals_formed": "benzyl radical ([CH2]c1ccccc1) + [CH]1NC1C1CCC1", "bond_dissociation_enthalpy_kj_per_mol": 353.7}
{"bond": "C-H", "radicals_formed": "[CH](c1ccccc1)C1NC1C1CCC1 + hydrogen atom ([H])", "bond_dissociation_enthalpy_kj_per_mol": 364.4}
{"bond": "N-H", "radicals_formed": "c1ccc(CC2[N]C2C2CCC2)cc1 + hydrogen atom ([H])", "bond_dissociation_enthalpy_kj_per_mol": 397.4}
{"bond": "C-H", "radicals_formed": "c1ccc(CC2NC2[C]2CCC2)cc1 + hydrogen atom ([H])", "bond_dissociation_enthalpy_kj_per_mol": 401.0}
{"bond": "C-C", "radicals_formed": "[CH]1NC1Cc1ccccc1 + [CH]1CCC1", "bond_dissociation_enthalpy_kj_per_mol": 405.9}
{"bond": "C-C", "radicals_formed": "phenyl radical ([c]1ccccc1) + [CH2]C1NC1C1CCC1", "bond_dissociation_enthalpy_kj_per_mol": 414.9}
{"bond": "C-H", "radicals_formed": "[CH]1CC(C2NC2Cc2ccccc2)C1 + hydrogen atom ([H])", "bond_dissociation_enthalpy_kj_per_mol": 418.9}
{"bond": "C-H", "radicals_formed": "[CH]1CCC1C1NC1Cc1ccccc1 + hydrogen atom ([H])", "bond_dissociation_enthalpy_kj_per_mol": 420.5}
{"bond": "C-H", "radicals_formed": "c1ccc(CC2N[C]2C2CCC2)cc1 + hydrogen atom ([H])", "bond_dissociation_enthalpy_kj_per_mol": 426.6}
{"bond": "C-H", "radicals_formed": "c1ccc(C[C]2NC2C2CCC2)cc1 + hydrogen atom ([H])", "bond_dissociation_enthalpy_kj_per_mol": 432.8}
{"bond": "C-H", "radicals_formed": "[c]1cccc(CC2NC2C2CCC2)c1 + hydrogen atom ([H])", "bond_dissociation_enthalpy_kj_per_mol": 469.6}
{"bond": "C-H", "radicals_formed": "[c]1ccccc1CC1NC1C1CCC1 + hydrogen atom ([H])", "bond_dissociation_enthalpy_kj_per_mol": 470.6}
{"bond": "C-H", "radicals_formed": "[c]1ccc(CC2NC2C2CCC2)cc1 + hydrogen atom ([H])", "bond_dissociation_enthalpy_kj_per_mol": 471.4}